# Electron affinities of radicals, calculated (gas phase, 298.15 K, from a machine-learned potential, ±2 kJ/mol)

| radical | anion | electron affinity (kJ/mol) |
| --- | --- | --- |
| O=S1(=O)[CH]CC=C1OC(F)(F)F | O=S1(=O)[CH-]CC=C1OC(F)(F)F | 213.9 |